## Conformers, computed (isolated molecules, atoms numbered as in the SMILES, hydrogens last, ±0.1 kcal/mol)

### NCCC(=O)/C=C/CBr

conformer: shape | relative energy (kcal/mol)
1: H10-N1-C2-C3 -169°; N1-C2-C3-C4 -67°; C2-C3-C4-O5 -3°; C3-C4-C6-C7 -3°; C6-C7-C8-Br9 -117° | 0.00
2: H10-N1-C2-C3 170°; N1-C2-C3-C4 66°; C2-C3-C4-O5 3°; C3-C4-C6-C7 -179°; C6-C7-C8-Br9 -116° | 0.33
3: H10-N1-C2-C3 170°; N1-C2-C3-C4 67°; C2-C3-C4-O5 3°; C3-C4-C6-C7 -179°; C6-C7-C8-Br9 1° | 0.75
4: H10-N1-C2-C3 -61°; N1-C2-C3-C4 66°; C2-C3-C4-O5 4°; C3-C4-C6-C7 -2°; C6-C7-C8-Br9 -117° | 0.89
5: H10-N1-C2-C3 -61°; N1-C2-C3-C4 66°; C2-C3-C4-O5 3°; C3-C4-C6-C7 1°; C6-C7-C8-Br9 116° | 0.93

### NCCC(=O)/C=C\CBr

1: H10-N1-C2-C3 169°; N1-C2-C3-C4 67°; C2-C3-C4-O5 3°; C3-C4-C6-C7 -162°; C6-C7-C8-Br9 122° | 0.00
2: H10-N1-C2-C3 -58°; N1-C2-C3-C4 -66°; C2-C3-C4-O5 -3°; C3-C4-C6-C7 -165°; C6-C7-C8-Br9 124° | 0.85
3: H10-N1-C2-C3 -58°; N1-C2-C3-C4 -65°; C2-C3-C4-O5 -3°; C3-C4-C6-C7 167°; C6-C7-C8-Br9 -126° | 0.90
4: H10-N1-C2-C3 68°; N1-C2-C3-C4 177°; C2-C3-C4-O5 -3°; C3-C4-C6-C7 -161°; C6-C7-C8-Br9 124° | 1.57

### NCCC(=O)/C=C\CC(F)(F)F

1: H13-N1-C2-C3 -169°; N1-C2-C3-C4 -67°; C2-C3-C4-O5 -3°; C3-C4-C6-C7 174°; C6-C7-C8-C9 -173° | 0.00
2: H13-N1-C2-C3 60°; N1-C2-C3-C4 -66°; C2-C3-C4-O5 -2°; C3-C4-C6-C7 175°; C6-C7-C8-C9 -176° | 0.87
3: H13-N1-C2-C3 -175°; N1-C2-C3-C4 177°; C2-C3-C4-O5 -5°; C3-C4-C6-C7 -161°; C6-C7-C8-C9 144° | 1.78
4: H13-N1-C2-C3 58°; N1-C2-C3-C4 180°; C2-C3-C4-O5 0°; C3-C4-C6-C7 -178°; C6-C7-C8-C9 178° | 2.21